# Enthalpies of isomers of C6H10ClFO (calculated, isolated molecules, 298.15 K, ±0.018 eV)

isomer,enthalpy above the lowest of these (eV)
CC(=O)C[C@H](F)CCCl,0.000
CC(=O)CC[C@H](Cl)CF,0.054
O=CC[C@H](CF)CCCl,0.398
F[C@H]1CCCOC[C@@H]1Cl,0.506